# Bond strengths (calculated, isolated molecules, 298.15 K, ±0.5 kcal/mol)

## CC(=O)C1COC(Br)C1

{"bond": "C-H", "radicals_formed": "CC(=O)C1CO[C](Br)C1 + [H] (hydrogen atom)", "bond_dissociation_enthalpy_kcal_per_mol": 97.5}
{"bond": "C-H", "radicals_formed": "CC(=O)C1[CH]C(Br)OC1 + [H] (hydrogen atom)", "bond_dissociation_enthalpy_kcal_per_mol": 96.5}
{"bond": "C-H", "radicals_formed": "[CH2]C(=O)C1COC(Br)C1 + [H] (hydrogen atom)", "bond_dissociation_enthalpy_kcal_per_mol": 96.1}
{"bond": "C-H", "radicals_formed": "CC(=O)C1[CH]OC(Br)C1 + [H] (hydrogen atom)", "bond_dissociation_enthalpy_kcal_per_mol": 95.8}
{"bond": "C-H", "radicals_formed": "CC(=O)[C]1COC(Br)C1 + [H] (hydrogen atom)", "bond_dissociation_enthalpy_kcal_per_mol": 89.1}
{"bond": "C-C", "radicals_formed": "[CH3] (methyl radical) + O=[C]C1COC(Br)C1", "bond_dissociation_enthalpy_kcal_per_mol": 85.5}
{"bond": "C-C", "radicals_formed": "C[C]=O (acetyl radical) + BrC1C[CH]CO1", "bond_dissociation_enthalpy_kcal_per_mol": 81.1}
{"bond": "C-Br", "radicals_formed": "CC(=O)C1C[CH]OC1 + [Br] (bromine atom)", "bond_dissociation_enthalpy_kcal_per_mol": 69.7}

## N#Cc1ccc(CC(=O)CCO)cc1

{"bond": "C-C", "radicals_formed": "[C]#N + O=C(CCO)Cc1cc[c]cc1", "bond_dissociation_enthalpy_kcal_per_mol": 133.5}
{"bond": "C-H", "radicals_formed": "N#Cc1[c]cc(CC(=O)CCO)cc1 + [H] (hydrogen atom)", "bond_dissociation_enthalpy_kcal_per_mol": 114.6}
{"bond": "C-H", "radicals_formed": "N#Cc1c[c]c(CC(=O)CCO)cc1 + [H] (hydrogen atom)", "bond_dissociation_enthalpy_kcal_per_mol": 113.4}
{"bond": "O-H", "radicals_formed": "N#Cc1ccc(CC(=O)CC[O])cc1 + [H] (hydrogen atom)", "bond_dissociation_enthalpy_kcal_per_mol": 107.6}
{"bond": "C-C", "radicals_formed": "N#Cc1cc[c]cc1 + [CH2]C(=O)CCO", "bond_dissociation_enthalpy_kcal_per_mol": 97.0}
{"bond": "C-O", "radicals_formed": "[CH2]CC(=O)Cc1ccc(C#N)cc1 + [OH] (hydroxyl radical)", "bond_dissociation_enthalpy_kcal_per_mol": 96.1}
{"bond": "C-H", "radicals_formed": "N#Cc1ccc(CC(=O)C[CH]O)cc1 + [H] (hydrogen atom)", "bond_dissociation_enthalpy_kcal_per_mol": 95.5}
{"bond": "C-H", "radicals_formed": "N#Cc1ccc(CC(=O)[CH]CO)cc1 + [H] (hydrogen atom)", "bond_dissociation_enthalpy_kcal_per_mol": 93.9}
{"bond": "C-C", "radicals_formed": "N#Cc1ccc(C[C]=O)cc1 + [CH2]CO", "bond_dissociation_enthalpy_kcal_per_mol": 86.9}
{"bond": "C-H", "radicals_formed": "N#Cc1ccc([CH]C(=O)CCO)cc1 + [H] (hydrogen atom)", "bond_dissociation_enthalpy_kcal_per_mol": 83.8}
{"bond": "C-C", "radicals_formed": "[CH2]C(=O)Cc1ccc(C#N)cc1 + [CH2]O", "bond_dissociation_enthalpy_kcal_per_mol": 83.2}
{"bond": "C-C", "radicals_formed": "[CH2]c1ccc(C#N)cc1 + O=[C]CCO", "bond_dissociation_enthalpy_kcal_per_mol": 71.4}

## CB(C)COC(F)(F)F

{"bond": "C-F", "radicals_formed": "CB(C)CO[C](F)F + [F] (fluorine atom)", "bond_dissociation_enthalpy_kcal_per_mol": 128.4}
{"bond": "C-B", "radicals_formed": "[CH3] (methyl radical) + C[B]COC(F)(F)F", "bond_dissociation_enthalpy_kcal_per_mol": 105.1}
{"bond": "C-B", "radicals_formed": "C[B]C + [CH2]OC(F)(F)F", "bond_dissociation_enthalpy_kcal_per_mol": 103.1}
{"bond": "C-O", "radicals_formed": "CB(C)C[O] + F[C](F)F", "bond_dissociation_enthalpy_kcal_per_mol": 101.7}
{"bond": "C-H", "radicals_formed": "[CH2]B(C)COC(F)(F)F + [H] (hydrogen atom)", "bond_dissociation_enthalpy_kcal_per_mol": 96.2}
{"bond": "C-O", "radicals_formed": "[CH2]B(C)C + [O]C(F)(F)F", "bond_dissociation_enthalpy_kcal_per_mol": 92.2}
{"bond": "C-H", "radicals_formed": "CB(C)[CH]OC(F)(F)F + [H] (hydrogen atom)", "bond_dissociation_enthalpy_kcal_per_mol": 88.3}